## Calculated conformers of OCCc1cnco1 (gas phase, atoms numbered as in the SMILES, hydrogens last, from a machine-learned potential, ±0.4 kJ/mol)

conformer	shape	relative energy (kJ/mol)
1	H9-O1-C2-C3 -55°; O1-C2-C3-C4 71°; C2-C3-C4-C5 118°	0.00
2	H9-O1-C2-C3 178°; O1-C2-C3-C4 -179°; C2-C3-C4-C5 -112°	2.47
3	H9-O1-C2-C3 71°; O1-C2-C3-C4 180°; C2-C3-C4-C5 -111°	3.54
4	H9-O1-C2-C3 -62°; O1-C2-C3-C4 -61°; C2-C3-C4-C5 14°	5.00
5	H9-O1-C2-C3 -56°; O1-C2-C3-C4 -57°; C2-C3-C4-C5 -95°	7.29